A distorted molecule, calculated positions (Å) and forces (eV/Å, ±0.009). Atoms in the order of the SMILES, hydrogens last

**CC(C)(C)/C=C/[C@@H](O)C(F)F**

Energy above the relaxed shape: 1.64 eV

atom	x (Å)	y (Å)	z (Å)	Fx (eV/Å)	Fy (eV/Å)	Fz (eV/Å)
C1	-1.04	-1.24	-1.48	-2.02	0.81	-3.04
C2	-1.36	-0.04	-0.59	-1.71	-1.83	1.48
C3	-2.04	1.09	-1.39	0.94	-3.60	-2.09
C4	-2.36	-0.65	0.54	-1.57	5.07	-2.30
C5	-0.20	0.47	0.16	4.95	-5.30	-5.10
C6	1.14	0.06	-0.10	-3.08	-0.31	0.79
C7	2.28	0.61	0.73	-0.87	-1.26	-4.11
O8	1.78	1.59	1.48	0.51	2.57	2.17
C9	2.89	-0.44	1.53	1.67	-1.06	1.18
F10	3.45	-1.45	0.77	-0.74	0.78	0.56
F11	3.96	0.18	2.16	-0.18	-0.48	0.17
H12	-0.38	-0.99	-2.30	0.54	0.15	0.21
H13	-0.67	-2.09	-0.98	0.54	-0.98	0.88
H14	-1.96	-1.60	-2.13	1.22	0.71	1.71
H15	-2.94	0.71	-1.92	0.35	0.20	0.38
H16	-1.32	1.36	-2.16	-0.15	0.37	-0.03
H17	-2.28	1.89	-0.82	-0.73	2.59	1.86
H18	-2.61	0.26	1.20	0.19	-1.29	-0.59
H19	-3.30	-0.87	-0.02	0.54	-0.37	0.64
H20	-2.00	-1.39	1.14	1.05	-2.05	1.09
H21	-0.28	1.24	0.75	-0.94	4.53	3.78
H22	1.37	-0.79	-0.78	-0.25	0.88	0.54
H23	3.02	0.90	-0.06	0.10	0.27	0.72
H24	2.51	2.03	1.96	-0.72	-0.36	-0.37
H25	2.23	-0.85	2.32	0.37	-0.02	-0.52